Computed isomers (isolated molecules, 298.15 K, from a machine-learned potential, ±0.6 kcal/mol)

C9H13NO2:

isomer: enthalpy above the lowest of these (kcal/mol)
- CC#CCOC(=O)/C=C/N(C)C: 42.3
- CC(C)(C)COC(=O)/C=C/C#N: 0.0

C13H14F2O:

- C#C[C@](Cc1ccoc1)(C(F)F)C1CCC1: 54.1
- COc1ccc(/C(=C\C(F)F)C2CC2)cc1: 21.0
- C#CC[C@H](CC(F)F)c1cccc(CO)c1: 21.0
- C=C[C@H](OC/C=C/C(F)F)c1ccccc1: 19.8
- C=C[C@H](O/C=C\Cc1ccccc1)C(F)F: 17.9
- C=C(CO/C=C\c1ccc(C)cc1)C(F)F: 12.8
- FC(F)c1ccc(O[C@H]2CC[C@@H]3C[C@@H]32)cc1: 4.5
- COc1ccc([C@H]2CCC=C2C(F)F)cc1: 0.0